Vibrations of C=C(C)/C=C/C=C\C=C/C(F)(F)F, C10H11F3 (computed, isolated molecules, harmonic)

Vibrational wavenumbers, cm⁻¹: 27, 36, 53, 62, 111, 149, 201, 204, 215, 260, 285, 343, 380, 416, 476, 492, 521, 539, 564, 608, 646, 706, 742, 761, 817, 841, 866, 881, 913, 964, 991, 1000, 1015, 1020, 1043, 1068, 1136, 1173, 1199, 1244, 1267, 1293, 1300, 1333, 1353, 1410, 1414, 1447, 1483, 1491, 1506, 1608, 1659, 1671, 1684, 3035, 3097, 3134, 3143, 3148, 3157, 3178, 3192, 3202, 3223, 3240
Zero-point energy: 116.7 kcal/mol
Entropy at 298.15 K (vibrations below 60 cm^-1 counted as 60): 487.8 J/(mol K)
Rotational constants (GHz): 2.702, 0.224, 0.214